**Calculated conformers (gas phase, atoms numbered as in the SMILES, hydrogens last, from a machine-learned potential, ±0.004 eV)**

C[C@H]1CCN(/C=N\c2ccccc2)[C@](F)(S(C)(=O)=O)C1:

conformer	shape	energy above the lowest (eV)
1	C4-N5-C6-N7 -11°; C6-N7-C8-C9 127°; N5-C14-S16-C17 69°	0.000
2	C4-N5-C6-N7 40°; C6-N7-C8-C9 -125°; N5-C14-S16-C17 158°	0.064
3	C4-N5-C6-N7 -32°; C6-N7-C8-C9 129°; N5-C14-S16-C17 72°	0.134
4	C4-N5-C6-N7 -39°; C6-N7-C8-C9 -53°; N5-C14-S16-C17 168°	0.149

C[C@H]1CCN(/C=N\c2ccccc2)[C@@](F)(S(C)(=O)=O)C1:

conformer	shape	energy above the lowest (eV)
1	C4-N5-C6-N7 38°; C6-N7-C8-C9 52°; N5-C14-S16-C17 -167°	0.000
2	C4-N5-C6-N7 -24°; C6-N7-C8-C9 119°; N5-C14-S16-C17 -176°	0.002
3	C4-N5-C6-N7 -22°; C6-N7-C8-C9 -57°; N5-C14-S16-C17 -75°	0.016
4	C4-N5-C6-N7 5°; C6-N7-C8-C9 -99°; N5-C14-S16-C17 -63°	0.018
5	C4-N5-C6-N7 53°; C6-N7-C8-C9 -128°; N5-C14-S16-C17 40°	0.020

C[C@H]1CCN[C@@H](B(O)OC(=O)O)CC1:

conformer	shape	energy above the lowest (eV)
1	N5-C6-B7-O8 25°; C6-B7-O8-H25 -1°; C6-B7-O9-C10 -7°; B7-O9-C10-O11 -14°; O9-C10-O12-H26 178°; hydrogen bond O8-H···N5 2.21 Å	0.000
2	N5-C6-B7-O8 30°; C6-B7-O8-H25 1°; C6-B7-O9-C10 -6°; B7-O9-C10-O11 -15°; O9-C10-O12-H26 178°	0.035
3	N5-C6-B7-O8 28°; C6-B7-O8-H25 -1°; C6-B7-O9-C10 -6°; B7-O9-C10-O11 -15°; O9-C10-O12-H26 178°; hydrogen bond O8-H···N5 2.26 Å	0.036
4	N5-C6-B7-O8 19°; C6-B7-O8-H25 180°; C6-B7-O9-C10 -178°; B7-O9-C10-O11 174°; O9-C10-O12-H26 -180°	0.081
5	N5-C6-B7-O8 26°; C6-B7-O8-H25 1°; C6-B7-O9-C10 -174°; B7-O9-C10-O11 179°; O9-C10-O12-H26 0°; hydrogen bond O12-H···O8 1.76 Å	0.127

C[C@H]1CCN[C@H](C(F)(F)F)N1C(=O)N[C@@H]1SCC[C@H]1CO:

conformer	shape	energy above the lowest (eV)
1	N5-C6-C7-F8 179°; C6-N11-C12-O13 -5°; N11-C12-N14-C15 171°; C12-N14-C15-S16 -162°; C18-C19-C20-O21 -178°; hydrogen bond O21-H···O13 2.06 Å	0.000
2	N5-C6-C7-F8 89°; C6-N11-C12-O13 -3°; N11-C12-N14-C15 -173°; C12-N14-C15-S16 -173°; C18-C19-C20-O21 177°; hydrogen bond O21-H···O13 2.09 Å	0.056
3	N5-C6-C7-F8 178°; C6-N11-C12-O13 -129°; N11-C12-N14-C15 178°; C12-N14-C15-S16 -163°; C18-C19-C20-O21 -58°	0.116
4	N5-C6-C7-F8 70°; C6-N11-C12-O13 -4°; N11-C12-N14-C15 168°; C12-N14-C15-S16 -159°; C18-C19-C20-O21 60°	0.137

C[C@H]1CCN[C@@H](C(F)(F)F)N1C(=O)N[C@H]1SCC[C@H]1CO:

conformer	shape	energy above the lowest (eV)
1	N5-C6-C7-F8 177°; C6-N11-C12-O13 -166°; N11-C12-N14-C15 -177°; C12-N14-C15-S16 151°; C18-C19-C20-O21 -171°; hydrogen bond O21-H···O13 1.85 Å	0.000
2	N5-C6-C7-F8 179°; C6-N11-C12-O13 2°; N11-C12-N14-C15 -168°; C12-N14-C15-S16 144°; C18-C19-C20-O21 -60°	0.204
3	N5-C6-C7-F8 49°; C6-N11-C12-O13 -8°; N11-C12-N14-C15 -169°; C12-N14-C15-S16 160°; C18-C19-C20-O21 62°	0.227
4	N5-C6-C7-F8 54°; C6-N11-C12-O13 -166°; N11-C12-N14-C15 178°; C12-N14-C15-S16 174°; C18-C19-C20-O21 -58°	0.247
5	N5-C6-C7-F8 50°; C6-N11-C12-O13 -8°; N11-C12-N14-C15 -175°; C12-N14-C15-S16 155°; C18-C19-C20-O21 -62°	0.316

C[C@H]1CCN[C@@H](C)C1:

conformer	shape	energy above the lowest (eV)
1	C1 on C2 equatorial; C7 on C6 equatorial	0.000
2	C1 on C2 equatorial; C7 on C6 equatorial	0.036
3	C1 on C2 axial; C7 on C6 axial	0.285
4	differs in other angles	0.318